Distorted molecules: calculated positions (Å) and forces (eV/Å, ±0.009); atoms in the order of the SMILES, hydrogens last

# OB(O)c1ccc(S)s1

Energy above the relaxed shape: 0.424 eV

14
positions, forces
O -1.171 2.591 -0.014 0.003 -0.028 0.015
B -0.563 1.674 -0.823 0.015 -0.009 -0.049
O -0.274 1.868 -2.143 -0.002 0.038 -0.030
C -0.177 0.316 -0.189 -0.047 0.352 -0.397
C -0.378 -0.090 1.113 -0.547 2.059 -1.154
C 0.109 -1.341 1.284 -0.540 -3.182 6.775
C 0.672 -1.971 0.272 0.997 -0.628 -2.513
S 1.318 -3.600 0.161 -0.100 0.088 0.121
S 0.592 -0.930 -1.087 0.049 0.243 -0.542
H -1.408 3.416 -0.436 -0.002 0.022 -0.009
H -0.523 2.719 -2.503 0.000 -0.007 0.004
H -0.852 0.546 1.845 0.044 -0.162 0.073
H 0.050 -1.889 2.336 0.126 1.196 -2.303
H 2.611 -3.260 0.091 0.004 0.021 0.011

# CN(CC1CC1)C(=O)CBr

Energy above the relaxed shape: 0.426 eV

22
positions, forces
C 0.973 -1.767 0.216 0.331 2.112 0.928
N -0.229 -0.966 0.154 -0.298 -0.061 -0.818
C -0.429 -0.274 -1.131 -0.671 1.157 0.317
C 0.540 0.888 -1.327 -2.039 0.007 -0.221
C 0.000 2.143 -2.058 2.319 -0.716 1.359
C 0.254 2.142 -0.585 1.124 0.743 1.078
C -1.052 -0.672 1.190 -0.861 2.333 -1.456
O -1.984 0.162 1.025 1.355 -1.796 1.026
C -0.761 -1.306 2.518 0.523 0.583 -0.716
Br 0.793 -0.465 3.381 -0.288 -0.213 -0.239
H 1.844 -1.091 0.357 -0.310 -0.495 0.009
H 1.092 -2.257 -0.702 0.129 -0.989 -1.184
H 0.921 -2.428 1.041 0.172 -0.794 0.542
H -0.383 -0.975 -1.953 0.271 -0.408 -0.050
H -1.455 0.144 -1.139 0.585 -0.334 0.204
H 1.543 0.615 -1.483 1.121 -0.092 -0.265
H 0.709 2.683 -2.655 -0.037 0.092 -0.274
H -0.991 2.149 -2.333 -1.891 -0.098 -0.812
H 1.116 2.685 -0.179 -0.225 -0.151 -0.530
H -0.537 2.184 0.140 -0.549 -0.290 -0.193
H -1.592 -1.057 3.118 -0.718 -0.208 0.845
H -0.550 -2.351 2.387 -0.041 -0.383 0.450

# CC(=O)OCN(C)/C=C/c1ccc(N)cc1

Energy above the relaxed shape: 0.631 eV

32
positions, forces
C 2.926 -2.678 1.558 0.543 -2.617 0.586
C 2.912 -1.417 0.865 0.602 2.441 2.714
O 2.807 -1.227 -0.283 -0.367 0.162 -2.978
O 3.079 -0.354 1.775 -0.364 -1.117 -0.810
C 2.975 0.975 1.196 0.084 -0.377 0.429
N 1.692 1.557 1.305 -1.394 -1.094 -2.063
C 1.134 1.762 2.622 3.077 -0.955 1.224
C 0.754 1.032 0.310 0.007 1.239 3.086
C -0.571 0.939 0.563 0.441 -0.468 -2.712
C -1.489 0.516 -0.535 1.369 -0.907 -0.437
C -2.824 0.827 -0.507 -0.180 0.925 2.195
C -3.708 0.374 -1.432 -0.618 -0.130 -1.302
C -3.274 -0.367 -2.528 -0.606 -0.060 -0.070
N -4.195 -0.844 -3.470 0.249 -0.191 -1.540
C -1.937 -0.715 -2.611 0.586 0.052 -0.272
C -1.060 -0.280 -1.632 -0.137 0.361 0.749
H 2.064 -2.761 2.212 -0.089 0.065 0.114
H 3.830 -2.791 2.191 -0.540 0.217 -0.360
H 2.898 -3.525 0.834 0.010 0.756 0.515
H 3.313 0.933 0.164 -0.169 0.076 0.026
H 3.649 1.528 1.805 0.625 0.546 0.334
H 0.754 0.843 3.101 -0.095 0.273 -0.320
H 1.980 2.139 3.292 -1.095 -0.440 -0.850
H 0.421 2.511 2.568 -1.542 1.258 0.017
H 1.204 0.771 -0.612 0.274 -0.184 -0.636
H -1.044 1.263 1.445 -0.197 0.271 1.026
H -3.168 1.411 0.366 -0.043 -0.268 -0.660
H -4.740 0.657 -1.401 -0.430 0.062 0.200
H -5.010 -0.267 -3.630 0.085 0.077 0.416
H -3.774 -0.996 -4.403 -0.254 -0.004 1.048
H -1.561 -1.291 -3.463 -0.197 0.130 0.390
H -0.037 -0.594 -1.681 0.362 -0.097 -0.064

# O=C[C@H](O)/C=C\C(=O)CCO

Energy above the relaxed shape: 6.537 eV

21
positions, forces
O -3.006 2.181 1.445 -6.529 3.937 2.975
C -2.127 1.503 1.350 8.100 -5.423 -4.586
C -1.281 1.847 -0.254 -1.232 2.797 4.372
O -2.172 2.894 -0.726 2.463 -0.567 -1.533
C -1.496 0.745 -1.151 -4.963 10.493 0.723
C -1.008 -0.324 -1.062 11.684 -15.025 0.030
C 0.433 -0.797 -0.185 -6.912 7.640 3.889
O 0.423 -0.078 0.866 1.620 -2.276 -1.570
C 1.345 -1.760 -0.542 4.320 -2.680 -1.285
C 2.516 -2.003 0.545 -6.945 6.974 0.759
O 3.168 -0.813 0.645 2.770 2.126 -0.033
H -1.624 0.549 1.816 -1.292 1.604 0.127
H -0.201 2.131 0.219 -2.408 -0.434 -1.971
H -2.741 3.291 -0.084 -0.032 -0.142 1.177
H -2.380 0.837 -1.718 -0.605 0.617 -1.230
H -0.703 -1.029 -1.817 -2.533 -0.628 -1.084
H 0.903 -2.727 -0.762 -0.416 0.009 -0.387
H 1.882 -1.364 -1.511 -0.891 -0.913 1.616
H 3.084 -2.587 0.109 5.607 -5.907 -3.572
H 2.207 -2.273 1.497 -1.147 -1.197 1.480
H 2.700 -0.018 0.926 -0.658 -1.007 0.103